# Computed geometry (gas phase, Å, at the energy minimum)

14
C4H6N2O2
H -1.2701 0.5163 -1.2729
C 0.2729 0.1635 1.0196
O 1.6707 -0.9077 2.4240
C -0.3738 -0.0956 -1.4024
C -0.8446 1.0673 1.2839
H 1.1762 0.7285 0.7974
H -0.8859 -1.4472 0.1801
H -0.5679 -0.8328 -2.1845
C -0.0468 -0.8156 -0.1130
N -1.7394 1.7740 1.4728
N 0.5045 -0.6749 2.2586
H 0.5263 1.2602 -2.4803
H 0.8301 -1.4468 -0.2558
O 0.7480 0.7106 -1.7276
SMILES: N#C[C@H](CCO)N=O

34
C13H17NO3
C -2.3844 2.6030 -1.5765
H -4.7801 2.5504 0.8360
C 2.9241 -0.1275 0.4496
H -4.3758 3.4069 -1.4557
H 3.7079 -0.7759 0.8548
H 0.7118 -1.2296 -1.9538
C 2.7217 -1.5885 -1.4243
N 0.5850 0.3844 0.5345
C -2.8609 1.6400 1.0082
C 1.6085 -0.4434 1.1460
H -0.4726 1.7078 -1.4163
H -0.4305 -2.1376 -0.1787
H 1.2171 -2.8805 -2.1863
C -3.8423 2.3724 0.3305
O -3.1546 1.2082 2.2408
H 1.7067 -0.1344 2.1886
H 0.5688 -2.1339 1.9486
C -1.6236 1.3866 0.3850
C 0.6134 -2.4527 -0.1592
C 1.2567 -1.9347 1.1277
O -0.8323 0.1458 2.2535
H -2.3646 0.7074 2.5492
H -2.1982 2.9724 -2.5737
H 2.1725 -2.4896 1.3456
H 3.3306 -2.2597 -0.8085
H 0.5932 -3.5410 -0.0890
C 1.2727 -2.0427 -1.4885
C -1.4123 1.8824 -0.9100
H 3.1422 -1.5830 -2.4287
O 2.8594 -0.2513 -0.9550
C -3.6064 2.8455 -0.9448
C -0.6051 0.5990 1.1212
H 3.1973 0.9099 0.6384
H 0.7542 0.6840 -0.4090
SMILES: O=C(N[C@H]1CCCCOC1)c1ccccc1O